# Conformers, computed (isolated molecules, atoms numbered as in the SMILES, hydrogens last, ±0.4 kJ/mol)

## O[C@H]1CCC[C@@H]2CC[C@@H]21

conformer	shape	energy above the lowest (kJ/mol)
1	H10-O1-C2-C3 -178°	0.00
2	H10-O1-C2-C3 63°	11.83
3	H10-O1-C2-C3 -176°	11.95
4	H10-O1-C2-C3 58°	13.08
5	H10-O1-C2-C3 -67°	15.72

## CC(=O)[C@H]1COC(=O)[C@H]1OC(F)(F)F

conformer	shape	energy above the lowest (kJ/mol)
1	C1-C2-C4-C5 -173°; C7-C9-O10-C11 -97°; C9-O10-C11-F12 59°	0.00
2	C1-C2-C4-C5 -57°; C7-C9-O10-C11 -146°; C9-O10-C11-F12 64°	1.99
3	C1-C2-C4-C5 -14°; C7-C9-O10-C11 -103°; C9-O10-C11-F12 180°	8.38

## CS(=O)(=O)[C@H]1CCCN[C@H](C(F)(F)F)CC1

conformer	shape	energy above the lowest (kJ/mol)
1	C1-S2-C5-C6 -65°; N9-C10-C11-F12 -73°	0.00
2	C1-S2-C5-C6 64°; N9-C10-C11-F12 63°	0.46
3	C1-S2-C5-C6 178°; N9-C10-C11-F12 -177°	1.27
4	C1-S2-C5-C6 62°; N9-C10-C11-F12 -73°	3.13
5	C1-S2-C5-C6 170°; N9-C10-C11-F12 -73°	3.64

## CS(=O)(=O)[C@H]1CCCN[C@@H](C(F)(F)F)CC1

conformer	shape	energy above the lowest (kJ/mol)
1	C1-S2-C5-C6 176°; N9-C10-C11-F12 -50°	0.00
2	C1-S2-C5-C6 67°; N9-C10-C11-F12 70°	0.07
3	C1-S2-C5-C6 -61°; N9-C10-C11-F12 70°	0.99
4	C1-S2-C5-C6 -65°; N9-C10-C11-F12 -61°	7.99
5	C1-S2-C5-C6 58°; N9-C10-C11-F12 -52°	10.84

## Cc1ccc([P@H]CCO)cc1

conformer	shape	energy above the lowest (kJ/mol)
1	C4-C5-P6-C7 94°; C5-P6-C7-C8 -47°; P6-C7-C8-O9 80°; C7-C8-O9-H22 -64°	0.00
2	C4-C5-P6-C7 104°; C5-P6-C7-C8 -40°; P6-C7-C8-O9 -59°; C7-C8-O9-H22 76°	0.06
3	C4-C5-P6-C7 75°; C5-P6-C7-C8 82°; P6-C7-C8-O9 65°; C7-C8-O9-H22 -53°	0.66
4	C4-C5-P6-C7 -89°; C5-P6-C7-C8 -44°; P6-C7-C8-O9 -61°; C7-C8-O9-H22 180°	0.70
5	C4-C5-P6-C7 -83°; C5-P6-C7-C8 -55°; P6-C7-C8-O9 176°; C7-C8-O9-H22 64°	1.68

## NC(=O)[C@H]1COC(=O)[C@H]1C=O

conformer	shape	energy above the lowest (kJ/mol)
1	H12-N1-C2-O3 -11°; N1-C2-C4-C5 103°; C7-C9-C10-O11 154°	0.00
2	H12-N1-C2-O3 -158°; N1-C2-C4-C5 162°; C7-C9-C10-O11 159°; hydrogen bond N1-H···O11 2.15 Å	1.72
3	H12-N1-C2-O3 162°; N1-C2-C4-C5 24°; C7-C9-C10-O11 96°	5.41
4	H12-N1-C2-O3 10°; N1-C2-C4-C5 -36°; C7-C9-C10-O11 93°; hydrogen bond N1-H···O11 2.09 Å	8.03
5	H12-N1-C2-O3 -6°; N1-C2-C4-C5 -60°; C7-C9-C10-O11 149°	11.38